Distorted molecules: computed positions (Å), displacements from the relaxed shape (Å), forces (kJ/mol/Å, ±0.9) and work on the way back, half of force times distance (kJ/mol); atoms in the order of the SMILES, hydrogens last

# CC(=O)O[C@H](Cc1ccc(F)cc1)C(=O)O

27
positions, displacements, forces, work
C -0.026 -3.410 0.703 0.008 0.080 -0.018 -7.3 -428.5 303.9 19.9
C 0.178 -2.153 1.376 0.026 0.022 -0.031 -115.9 -82.1 148.3 4.7
O -0.060 -1.913 2.535 -0.005 0.026 -0.032 23.4 10.2 -0.9 -0.1
O 0.606 -1.295 0.506 0.004 -0.056 -0.031 127.1 369.2 21.8 10.4
C 0.893 -0.006 1.183 0.023 -0.033 0.065 -209.8 70.3 -565.7 22.0
C 1.096 1.049 -0.043 -0.034 0.046 -0.018 260.5 -66.7 221.7 8.0
C -0.075 1.231 -0.879 0.016 0.027 0.000 31.0 -168.8 -135.3 2.0
C -0.291 0.385 -2.015 0.039 -0.007 -0.028 -94.9 101.5 115.2 3.8
C -1.497 0.566 -2.694 -0.021 0.014 0.063 67.1 -272.0 -328.7 13.0
C -2.385 1.548 -2.403 -0.006 0.011 -0.002 -170.6 120.6 -60.5 -1.2
F -3.585 1.712 -3.182 -0.098 0.012 -0.040 248.9 -41.0 156.6 15.6
C -2.110 2.424 -1.380 0.068 0.062 -0.069 -145.6 -7.8 112.3 9.1
C -0.988 2.178 -0.539 0.037 -0.008 0.014 -182.6 118.4 -172.2 5.1
C 2.027 -0.054 1.978 -0.060 0.019 -0.040 389.0 13.1 353.1 18.6
O 2.883 -0.882 2.029 -0.018 0.071 0.033 54.2 -185.4 -109.8 8.9
O 2.185 0.988 2.804 0.020 -0.015 -0.019 40.2 152.7 106.4 1.8
H -0.495 -4.205 1.441 0.004 -0.013 0.037 92.0 167.6 -132.0 3.3
H 0.909 -3.841 0.382 -0.030 0.024 -0.028 42.8 4.9 -7.2 0.5
H -0.636 -3.391 -0.117 0.008 -0.029 0.053 -151.6 52.3 -202.3 6.7
H 0.068 0.430 1.623 0.045 0.078 -0.097 -180.4 0.7 149.2 11.3
H 1.984 0.630 -0.505 0.027 0.015 0.118 -13.0 1.1 -82.4 5.0
H 1.477 2.004 0.390 0.031 0.053 -0.020 -59.3 -61.4 -4.3 2.5
H 0.404 -0.413 -2.273 0.019 -0.037 -0.026 -20.5 34.0 3.7 0.9
H -1.707 -0.082 -3.630 -0.035 -0.016 -0.009 28.7 100.7 170.5 2.1
H -2.953 3.095 -1.117 -0.048 -0.027 -0.047 104.7 -6.3 -5.5 2.3
H -0.834 2.867 0.252 0.017 0.041 -0.050 23.2 25.0 74.1 1.1
H 3.057 0.894 3.313 0.091 -0.002 -0.037 -180.8 -22.5 -130.0 5.8

Sum of the work: 182.9 kJ/mol. Energy above the relaxed shape: 185.6 kJ/mol

# C#C[C@H](N)CF

12
positions, displacements, forces, work
C -0.476 1.476 -1.866 -0.038 -0.067 0.018 -30.0 779.4 -812.3 32.9
C -0.407 0.699 -1.040 -0.019 -0.028 -0.040 29.8 -650.4 801.2 7.2
C -0.338 -0.287 0.158 -0.031 -0.012 0.093 299.5 294.9 -331.2 21.8
N -0.699 0.308 1.409 -0.015 -0.005 0.061 80.7 149.1 -228.5 7.9
C 1.120 -0.820 0.155 -0.002 -0.046 -0.009 -56.9 408.3 122.1 9.9
F 1.104 -1.763 1.072 -0.068 0.005 -0.059 49.9 -236.5 229.1 9.0
H -0.468 2.300 -2.678 0.019 0.033 -0.019 -10.6 -208.7 193.4 5.4
H -0.839 -1.107 -0.185 0.094 0.021 0.037 -208.4 -224.6 -35.1 12.8
H -0.618 -0.415 2.025 0.048 -0.005 -0.031 -16.2 -191.9 245.7 3.7
H -1.635 0.608 1.301 -0.008 -0.064 0.000 -99.0 28.2 45.5 0.5
H 1.458 -1.236 -0.734 0.003 -0.036 0.045 25.7 -46.9 -188.1 3.3
H 1.804 0.029 0.485 0.025 -0.006 0.008 -64.6 -101.0 -41.9 0.7

Sum of the work: 115.2 kJ/mol. Energy above the relaxed shape: 114.9 kJ/mol

# CN(C)[C@H]1[C@@H]2[C@H]1[C@@H]2[N+](=O)[O-]

20
positions, displacements, forces, work
C -1.695 1.235 -0.272 -0.131 -0.043 -0.007 1090.0 -751.1 -676.1 52.9
N -0.152 0.871 0.166 0.161 0.126 -0.074 -810.5 84.2 627.2 83.1
C 0.415 1.733 1.245 -0.023 0.011 0.241 216.6 47.0 -937.0 115.1
C 0.366 0.385 -0.859 -0.112 0.186 -0.041 131.0 -981.1 269.5 104.1
C 1.481 -1.057 -0.348 0.032 -0.167 0.173 563.1 447.3 -336.3 57.4
C 0.382 -1.263 -1.197 0.203 -0.096 0.132 -456.5 459.8 -548.5 104.6
C 0.533 -2.000 -0.026 0.027 -0.057 0.100 -209.6 -256.8 83.4 -8.7
N -0.438 -1.707 1.180 -0.123 0.130 0.054 1482.3 -61.2 79.8 93.0
O 0.497 -1.695 2.189 0.207 -0.045 0.022 -436.9 54.9 -85.8 47.4
O -1.497 -1.969 1.037 0.016 0.067 0.017 -959.7 -125.9 74.6 11.3
H -2.082 1.700 0.318 0.079 0.059 -0.252 -813.9 763.8 1256.7 168.0
H -2.079 0.388 -0.653 0.038 -0.096 0.111 -144.3 -224.6 -126.7 -1.0
H -1.390 1.987 -0.842 0.025 -0.122 0.130 42.7 256.8 -404.8 41.4
H 1.235 1.250 1.570 -0.092 0.002 0.153 248.2 -145.1 169.3 -1.4
H 0.768 2.495 0.417 0.023 -0.092 0.019 15.0 19.0 258.9 -1.8
H -0.228 2.119 1.861 -0.052 0.039 0.033 -346.5 163.5 328.2 -17.6
H 0.830 0.899 -1.485 0.021 -0.013 0.096 433.4 383.2 -575.1 25.5
H 2.510 -0.926 -0.870 0.032 0.067 -0.056 -139.4 -93.1 195.3 10.8
H -0.051 -1.280 -2.283 -0.130 0.236 0.058 158.4 -123.9 199.1 19.1
H 0.763 -3.067 -0.314 -0.038 -0.090 -0.077 -63.8 83.4 148.1 8.2

Sum of the work: 911.7 kJ/mol. Energy above the relaxed shape: 958.3 kJ/mol

# S=Cc1ccc(Cl)cc1

14
positions, displacements, forces, work
S 2.200 2.705 -1.053 -0.037 0.054 -0.111 -187.8 -171.4 51.5 4.0
C 0.690 1.942 -0.904 -0.031 -0.132 -0.021 116.8 34.9 -8.6 4.0
C 0.176 0.598 -0.340 -0.112 -0.195 -0.009 1608.5 619.7 -230.6 149.5
C 1.406 -0.188 0.121 0.219 -0.074 -0.123 -2490.9 -687.5 -88.5 241.9
C 0.537 -1.210 0.828 -0.202 0.110 0.078 1358.8 -344.5 -2.3 156.3
C -0.678 -1.675 0.575 -0.059 -0.049 -0.106 494.0 -666.8 430.3 21.0
Cl -1.077 -3.182 1.303 0.101 -0.047 -0.005 -73.8 0.1 -39.6 3.6
C -1.344 -0.719 0.226 0.188 0.024 0.105 -1619.1 -77.5 -145.7 160.8
C -1.031 0.382 -0.319 0.038 -0.083 0.065 -769.4 542.9 -258.2 45.5
H -0.078 2.566 -1.280 0.009 -0.111 0.013 -101.1 53.4 -33.8 3.6
H 2.190 0.087 0.276 -0.046 -0.058 -0.008 1547.0 525.4 288.5 52.0
H 1.452 -2.186 1.225 0.028 -0.159 0.032 -284.0 264.5 -42.3 25.7
H -2.538 -0.985 0.218 0.040 0.017 0.138 234.3 80.3 2.6 -5.5
H -1.817 1.176 -0.689 -0.049 0.014 0.138 166.6 -173.5 76.6 0.0

Sum of the work: 862.4 kJ/mol. Energy above the relaxed shape: 852.9 kJ/mol